Reaction thermochemistry, computed (isolated molecules, 298.15 K, from a machine-learned potential, ±0.8 kcal/mol)

reaction,type,reaction enthalpy (kcal/mol),Gibbs energy of reaction (kcal/mol)
CSCc1cccc(-c2ccc(N)cc2)c1 + ClCl → CSCc1cc(-c2ccc(N)cc2)ccc1Cl + Cl,chlorination of the aromatic ring,-29.4,-28.7
CSCc1cccc(-c2ccc(N)cc2)c1 + O[N+](=O)[O-] → CSCc1cc(-c2ccc(N)cc2)ccc1[N+](=O)[O-] + O,nitration of the aromatic ring with nitric acid,-28.5,-26.6
CSCc1cccc(-c2ccc(N)cc2)c1 + OO → CS(=O)Cc1cccc(-c2ccc(N)cc2)c1 + O,oxidation of the sulfur atom with hydrogen peroxide,-53.4,-51.5
CSCc1cccc(-c2ccc(N)cc2)c1 + ClCl → CSCc1ccc(Cl)c(-c2ccc(N)cc2)c1 + Cl,chlorination of the aromatic ring,-27.8,-27.2
CP(CC(C)(C)C)c1cccc(F)c1Cl + C → CC + CC(C)CP(C)c1cccc(F)c1Cl,exchange of groups with methane,6.2,4.8
CP(CC(C)(C)C)c1cccc(F)c1Cl + ClCl → CP(CC(C)(C)CCl)c1cccc(F)c1Cl + Cl,chlorination of a saturated carbon,-28.5,-27.7
CP(CC(C)(C)C)c1cccc(F)c1Cl + ClCl → CP(c1cccc(F)c1Cl)C(Cl)C(C)(C)C + Cl,chlorination of a saturated carbon,-28.7,-27.8
CP(CC(C)(C)C)c1cccc(F)c1Cl + ClCl → CP(CC(C)(C)C)c1cc(Cl)cc(F)c1Cl + Cl,chlorination of the aromatic ring,-28.5,-27.9
CC(C)c1nccc(CN)n1 + ClCl → CC(CCl)c1nccc(CN)n1 + Cl,chlorination of a saturated carbon,-29.2,-28.5
CC(C)c1nccc(CN)n1 + C → CCC + Cc1nccc(CN)n1,exchange of groups with methane,4.0,1.6
CC(C)c1nccc(CN)n1 + ClCl → CC(C)c1nccc(C(N)Cl)n1 + Cl,chlorination of a saturated carbon,-34.2,-33.2
CC(C)c1nccc(CN)n1 + O[N+](=O)[O-] → CC(C)c1ncc([N+](=O)[O-])c(CN)n1 + O,nitration of the aromatic ring with nitric acid,-25.4,-23.9
C=Cc1ccnc(CN)c1 + ClCl → C=Cc1ccnc(CN)c1Cl + Cl,chlorination of the aromatic ring,-28.1,-27.5
C=Cc1ccnc(CN)c1 + O → CC(O)c1ccnc(CN)c1,addition of water to the C=C bond,-9.9,1.5
C=Cc1ccnc(CN)c1 + Br → NCc1cc(CCBr)ccn1,addition of hydrogen bromide to the C=C bond,-14.7,-3.7
C=Cc1ccnc(CN)c1 + O[N+](=O)[O-] → C=Cc1ccnc(CN)c1[N+](=O)[O-] + O,nitration of the aromatic ring with nitric acid,-24.8,-22.9
O=[N+]([O-])c1ccc(CC=C=CF)cc1 + O[N+](=O)[O-] → O=[N+]([O-])c1ccc(CC=C=CF)cc1[N+](=O)[O-] + O,nitration of the aromatic ring with nitric acid,-18.4,-16.7
O=[N+]([O-])c1ccc(CC=C=CF)cc1 + Cl → O=[N+]([O-])c1ccc(CC(Cl)C=CF)cc1,addition of hydrogen chloride to the C=C bond,-29.8,-18.4
O=[N+]([O-])c1ccc(CC=C=CF)cc1 + [H][H] → O=[N+]([O-])c1ccc(CCC=CF)cc1,hydrogenation of the C=C bond,-44.5,-35.4
O=[N+]([O-])c1ccc(CC=C=CF)cc1 + Cl → O=[N+]([O-])c1ccc(CC=CC(F)Cl)cc1,addition of hydrogen chloride to the C=C bond,-30.3,-18.9
O=C(COc1ccccc1)CC(F)F + ClCl → O=C(COc1ccccc1)C(Cl)C(F)F + Cl,chlorination of a saturated carbon,-23.1,-22.5
O=C(COc1ccccc1)CC(F)F + C → CCC(F)F + O=CCOc1ccccc1,exchange of groups with methane,8.5,5.7
O=C(COc1ccccc1)CC(F)F + [H][H] → OC(COc1ccccc1)CC(F)F,hydrogenation of the C=O bond,-18.9,-10.2
O=C(COc1ccccc1)CC(F)F + O[N+](=O)[O-] → O=C(COc1ccc([N+](=O)[O-])cc1)CC(F)F + O,nitration of the aromatic ring with nitric acid,-29.9,-28.3